# Computed conformers (isolated molecules, atoms numbered as in the SMILES, hydrogens last, machine-learned potential, ±0.4 kJ/mol)

## CN(C)COC(=O)CCO

{"conformer": "1", "shape": "C1-N2-C4-O5 65°; N2-C4-O5-C6 -179°; C4-O5-C6-O7 1°; O5-C6-C8-C9 -169°; C6-C8-C9-O10 -64°; hydrogen bond O10-H···O7 2.12 Å", "delta_e_kj_per_mol": 0.0}
{"conformer": "2", "shape": "C1-N2-C4-O5 66°; N2-C4-O5-C6 177°; C4-O5-C6-O7 1°; O5-C6-C8-C9 140°; C6-C8-C9-O10 -69°", "delta_e_kj_per_mol": 11.4}
{"conformer": "3", "shape": "C1-N2-C4-O5 65°; N2-C4-O5-C6 -177°; C4-O5-C6-O7 0°; O5-C6-C8-C9 -175°; C6-C8-C9-O10 -180°", "delta_e_kj_per_mol": 12.1}
{"conformer": "4", "shape": "C1-N2-C4-O5 -167°; N2-C4-O5-C6 176°; C4-O5-C6-O7 -2°; O5-C6-C8-C9 170°; C6-C8-C9-O10 63°; hydrogen bond O10-H···O7 2.13 Å", "delta_e_kj_per_mol": 12.8}
{"conformer": "5", "shape": "C1-N2-C4-O5 65°; N2-C4-O5-C6 179°; C4-O5-C6-O7 0°; O5-C6-C8-C9 173°; C6-C8-C9-O10 -177°", "delta_e_kj_per_mol": 14.7}

## CC(=O)[C@@]1(Br)CC[C@H](C#N)C1

{"conformer": "1", "shape": "C1-C2-C4-Br5 -49°", "delta_e_kj_per_mol": 0.0}
{"conformer": "2", "shape": "C1-C2-C4-Br5 -51°", "delta_e_kj_per_mol": 2.5}
{"conformer": "3", "shape": "C1-C2-C4-Br5 -71°", "delta_e_kj_per_mol": 3.0}
{"conformer": "4", "shape": "C1-C2-C4-Br5 57°", "delta_e_kj_per_mol": 3.6}
{"conformer": "5", "shape": "C1-C2-C4-Br5 54°", "delta_e_kj_per_mol": 5.4}

## CSC1(OC(=O)c2cc3ccccc3s2)CCCC1

{"conformer": "1", "shape": "C1-S2-C3-O4 -100°; S2-C3-O4-C5 72°; C3-O4-C5-O6 2°; O4-C5-C7-C8 -177°", "delta_e_kj_per_mol": 0.0}
{"conformer": "2", "shape": "C1-S2-C3-O4 56°; S2-C3-O4-C5 173°; C3-O4-C5-O6 -1°; O4-C5-C7-C8 -178°", "delta_e_kj_per_mol": 0.8}
{"conformer": "3", "shape": "C1-S2-C3-O4 66°; S2-C3-O4-C5 69°; C3-O4-C5-O6 8°; O4-C5-C7-C8 -178°", "delta_e_kj_per_mol": 1.4}
{"conformer": "4", "shape": "C1-S2-C3-O4 66°; S2-C3-O4-C5 66°; C3-O4-C5-O6 4°; O4-C5-C7-C8 180°", "delta_e_kj_per_mol": 2.5}
{"conformer": "5", "shape": "C1-S2-C3-O4 -67°; S2-C3-O4-C5 -68°; C3-O4-C5-O6 -6°; O4-C5-C7-C8 -1°", "delta_e_kj_per_mol": 3.3}